## Calculated bonds broken and formed (gas phase, 298.15 K, bond dissociation enthalpies in kJ/mol, ±2 kJ/mol)

CCNc1nnsn1 + S -> CCNS + c1nnsn1
Broken: N-C in CCNc1nnsn1 467, S-H in S 380
Formed: N-S in CCNS 269, C-H in c1nnsn1 489
ΔH = 847 - 758 = 89 kJ/mol